Reaction enthalpies from bond strengths, computed (gas phase, 298.15 K, bond dissociation enthalpies in kcal/mol, from a machine-learned potential, ±0.6 kcal/mol)

N#Cc1ccc(CC(O)C#N)cc1 + methane (C) → Cc1ccc(C#N)cc1 + CC(O)C#N
Broken: C-C in N#Cc1ccc(CC(O)C#N)cc1 105.4, C-H in methane (C) 104.7
Formed: C-C in Cc1ccc(C#N)cc1 104.2, C-H in CC(O)C#N 103.7
ΔH = 210.1 - 207.9 = 2.2 kcal/mol